Distorted molecules, calculated positions (Å) and forces (kJ/mol/Å, ±0.9). Atoms in the order of the SMILES, hydrogens last

# CC(=O)O/C=C(\C)C1CC1

Energy above the relaxed shape: 27.7 kJ/mol

atom	x (Å)	y (Å)	z (Å)	Fx (kJ/mol/Å)	Fy (kJ/mol/Å)	Fz (kJ/mol/Å)
C1	-2.361	-3.175	0.053	-56.8	87.9	161.6
C2	-1.841	-1.882	0.699	57.6	-104.1	-108.3
O3	-2.274	-1.353	1.674	-16.6	20.2	23.1
O4	-0.746	-1.415	-0.018	-180.6	-167.6	18.7
C5	-0.191	-0.296	0.462	102.6	97.3	-12.5
C6	0.810	0.249	-0.218	90.8	36.9	-58.2
C7	1.369	-0.306	-1.537	-126.4	-73.3	178.1
C8	1.478	1.488	0.274	-38.2	-89.9	-20.4
C9	0.779	2.494	1.120	-148.3	-59.7	5.4
C10	1.076	2.784	-0.305	56.0	200.9	-112.5
H11	-2.689	-2.937	-0.932	-20.2	5.1	-74.1
H12	-1.580	-3.918	0.008	15.1	-16.2	3.2
H13	-3.228	-3.506	0.670	75.2	6.8	-54.5
H14	-0.586	0.076	1.380	-10.3	17.2	33.5
H15	1.260	0.409	-2.297	1.1	98.9	-101.0
H16	2.389	-0.578	-1.417	95.8	-0.4	7.0
H17	0.841	-1.208	-1.826	-14.0	-4.5	-5.4
H18	2.524	1.389	0.464	53.5	-12.8	6.9
H19	-0.278	2.311	1.355	60.8	8.1	2.6
H20	1.347	2.955	1.880	38.8	50.6	59.0
H21	1.854	3.556	-0.508	-61.9	-80.1	13.2
H22	0.245	2.834	-1.014	26.0	-21.6	34.6

Bond to hydrogen, length, relaxed length, force on H away from its neighbour:
C1–H11 1.065 1.089 75.9
C1–H12 1.079 1.087 22.0
C1–H13 1.114 1.083 -90.7
C5–H14 1.066 1.077 38.7
C7–H15 1.049 1.091 140.5
C7–H16 1.062 1.091 92.9
C7–H17 1.084 1.086 12.0
C8–H18 1.068 1.084 54.8
C9–H19 1.098 1.078 -59.3
C9–H20 1.055 1.079 85.5
C10–H21 1.115 1.080 -101.1
C10–H22 1.093 1.079 -43.2

# C=C(C)[C@H]1C[C@H]1c1ccc(C)cc1

Energy above the relaxed shape: 590.9 kJ/mol

atom	x (Å)	y (Å)	z (Å)	Fx (kJ/mol/Å)	Fy (kJ/mol/Å)	Fz (kJ/mol/Å)
C1	-0.007	3.096	0.238	1059.8	886.8	318.5
C2	-0.847	2.367	-0.179	-558.5	-876.1	-692.3
C3	-1.988	1.754	0.448	-279.8	146.6	388.9
C4	-0.642	1.708	-1.597	-563.7	237.8	-120.9
C5	0.574	1.554	-2.302	-68.3	-47.5	-486.4
C6	-0.225	0.278	-2.003	259.9	233.4	541.3
C7	0.142	-0.634	-0.789	-299.7	286.9	-542.6
C8	-0.705	-1.711	-0.578	-189.0	210.5	-612.5
C9	-0.337	-2.574	0.275	356.0	-279.2	722.6
C10	0.672	-2.335	1.303	212.9	544.5	-335.4
C11	1.085	-3.174	2.410	-667.6	-501.1	-155.7
C12	1.473	-1.025	1.073	-340.9	-436.5	-10.8
C13	1.143	-0.221	-0.057	383.9	-98.0	517.0
H14	0.013	3.571	1.197	-50.1	-1.2	63.9
H15	0.984	3.525	-0.325	-250.7	-145.1	77.5
H16	-2.957	2.069	-0.072	119.4	-63.5	62.4
H17	-1.914	0.657	0.512	-5.7	46.1	-12.5
H18	-2.087	2.202	1.634	13.1	-129.6	-304.7
H19	-1.679	2.114	-2.374	299.2	-111.3	227.6
H20	0.630	1.874	-3.450	2.9	-67.9	266.8
H21	1.419	1.682	-1.764	259.9	39.6	127.7
H22	-0.769	-0.070	-2.736	-249.1	-201.7	-338.9
H23	-1.466	-1.993	-1.437	134.4	80.1	196.2
H24	-0.741	-3.476	0.506	-189.3	-253.3	-25.3
H25	0.111	-3.442	3.053	190.5	83.2	-82.4
H26	1.349	-4.224	2.144	9.4	65.6	-36.7
H27	1.784	-2.858	2.989	412.1	242.3	342.7
H28	2.276	-0.913	1.758	62.2	68.8	30.0
H29	1.851	0.600	-0.047	-63.4	39.7	-125.9

Bond to hydrogen, length, relaxed length, force on H away from its neighbour:
C1–H14 1.070 1.082 55.8
C1–H15 1.218 1.081 -290.9
C3–H16 1.144 1.091 -147.0
C3–H17 1.101 1.092 -47.0
C3–H18 1.272 1.089 -330.9
C4–H19 1.358 1.084 -392.0
C5–H20 1.193 1.080 -274.8
C5–H21 1.010 1.080 290.5
C6–H22 0.977 1.081 464.9
C8–H23 1.182 1.082 -248.3
C9–H24 1.015 1.082 294.7
C11–H25 1.197 1.090 -217.8
C11–H26 1.115 1.090 -50.8
C11–H27 0.961 1.088 585.8
C12–H28 1.061 1.082 73.7
C13–H29 1.084 1.081 -12.5